# Bonds broken and formed (computed, gas phase, 298.15 K, bond dissociation enthalpies in kcal/mol, ±0.6 kcal/mol)

CN(C)COc1cccc(C(=O)O)c1 + F → O=C(O)F + CN(C)COc1ccccc1: ΔH 9.4 kcal/mol
  broken: C-C in CN(C)COc1cccc(C(=O)O)c1 107.0, F-H in F 136.3
  formed: C-F in O=C(O)F 121.6, C-H in CN(C)COc1ccccc1 112.3